## Tautomers (calculated, gas phase, 298.15 K, ±0.03 eV)

tautomer A,tautomer B,ΔH (A to B) (eV),ΔG (A to B) (eV),B at equilibrium (%)
O=C(NCC1CC1)C(CO)CCc1ccccc1,OCC(CCc1ccccc1)C(O)=NCC1CC1,0.629,0.677,<1
O=C(NCC1CC1)C(CO)CCc1ccccc1,OCC(CCc1ccccc1)=C(O)NCC1CC1,1.154,1.128,<1
O=C(NCF)C(CCl)C1CC1,OC(NCF)=C(CCl)C1CC1,0.991,0.981,<1
O=C(NCF)C(CCl)C1CC1,OC(=NCF)C(CCl)C1CC1,0.560,0.552,<1
O=C(NCO)C(CC1CC1)C1CC1,OCN=C(O)C(CC1CC1)C1CC1,0.641,0.620,<1
O=C(NCO)C(CC1CC1)C1CC1,OCNC(O)=C(CC1CC1)C1CC1,1.062,1.051,<1
O=C(NCS)C(CO)CO,OCC(CO)=C(O)NCS,1.091,1.065,<1
O=C(NCS)C(CO)CO,OCC(CO)C(O)=NCS,0.664,0.685,<1
O=C(NCS)C(S)CCc1ccccc1,OC(NCS)C(S)=CCc1ccccc1,1.104,1.109,<1
O=C(NCS)C(S)CCc1ccccc1,OC(NCS)=C(S)CCc1ccccc1,0.850,0.864,<1
O=C(NCS)C(S)CCc1ccccc1,OC(NCS)C(=S)CCc1ccccc1,1.089,1.111,<1
O=C(NCS)C(S)CCc1ccccc1,OC(=NCS)C(S)CCc1ccccc1,0.577,0.602,<1
O=C(NC[N+](=O)[O-])C(Br)CF,O=C(NC=[N+]([O-])O)C(Br)CF,0.557,0.548,<1
O=C(NC[N+](=O)[O-])C(Br)CF,O=[N+]([O-])CN=C(O)C(Br)CF,0.608,0.633,<1
O=C(NC[N+](=O)[O-])C(Br)CF,O=[N+]([O-])CNC(O)=C(Br)CF,0.917,0.916,<1
O=C(NC[N+](=O)[O-])C(Br)CF,[O-][N+](O)=CN=C(O)C(Br)CF,0.762,0.793,<1
O=C(NCc1ccccc1)C(Br)CCO,OCCC(Br)=C(O)NCc1ccccc1,1.114,1.059,<1
O=C(NCc1ccccc1)C(Br)CCO,OCCC(Br)C(O)=NCc1ccccc1,0.703,0.695,<1
O=C(NCc1ccccc1)C(O)CC(F)(F)F,O=C(CC(F)(F)F)C(O)NCc1ccccc1,0.762,0.782,<1
O=C(NCc1ccccc1)C(O)CC(F)(F)F,OC(=CC(F)(F)F)C(O)NCc1ccccc1,1.259,1.287,<1
O=C(NCc1ccccc1)C(O)CC(F)(F)F,OC(=NCc1ccccc1)C(O)CC(F)(F)F,0.684,0.700,<1
O=C(NCc1ccccc1)C(O)CC(F)(F)F,OC(CC(F)(F)F)=C(O)NCc1ccccc1,1.059,1.053,<1
O=C(O)CC(C(=O)NCC1CC1)[N+](=O)[O-],[O-][N+](O)=C(C=C(O)O)C(O)=NCC1CC1,1.257,1.316,<1
O=C(O)CC(C(=O)NCC1CC1)[N+](=O)[O-],O=[N+]([O-])C(C=C(O)O)C(O)=NCC1CC1,1.472,1.510,<1
O=C(O)CC(C(=O)NCC1CC1)[N+](=O)[O-],O=C(NCC1CC1)C(C=C(O)O)[N+](=O)[O-],0.905,0.909,<1
O=C(O)CC(C(=O)NCC1CC1)[N+](=O)[O-],O=[N+]([O-])C(C=C(O)O)=C(O)NCC1CC1,1.321,1.336,<1
O=C(O)CNC(=O)C(C[N+](=O)[O-])C(F)(F)F,O=C(O)CN=C(O)C(C=[N+]([O-])O)C(F)(F)F,1.169,1.196,<1
O=C(O)CNC(=O)C(C[N+](=O)[O-])C(F)(F)F,O=C(O)CNC(O)=C(C[N+](=O)[O-])C(F)(F)F,0.875,0.907,<1
O=C(O)CNC(=O)C(C[N+](=O)[O-])C(F)(F)F,O=C(O)CNC(=O)C(C=[N+]([O-])O)C(F)(F)F,0.581,0.602,<1
O=C(O)CNC(=O)C(C[N+](=O)[O-])C(F)(F)F,O=C(NC=C(O)O)C(C[N+](=O)[O-])C(F)(F)F,0.903,0.945,<1
O=CC(CCc1ccccc1)C(=O)NCBr,O=CC(CCc1ccccc1)=C(O)NCBr,0.023,0.090,3
O=CC(CCc1ccccc1)C(=O)NCBr,OC=C(CCc1ccccc1)C(O)=NCBr,0.428,0.471,<1
O=CC(CCc1ccccc1)C(=O)NCBr,O=C(NCBr)C(=CO)CCc1ccccc1,-0.109,-0.065,93
O=CC(CCc1ccccc1)C(=O)NCBr,O=CC(CCc1ccccc1)C(O)=NCBr,0.548,0.576,<1
O=CC(CO)C(=O)NCO,O=CC(CO)C(O)=NCO,0.667,0.658,<1
O=CC(CO)C(=O)NCO,O=CC(CO)=C(O)NCO,0.111,0.136,<1
O=CC(CO)C(=O)NCO,O=C(NCO)C(=CO)CO,-0.128,-0.096,98
O=CC(CO)C(=O)NCO,OC=C(CO)C(O)=NCO,0.674,0.703,<1